Bond dissociation enthalpy by substituent (calculated, isolated molecules, 298.15 K, from a machine-learned potential, ±0.5 kcal/mol)

substituent	molecule	product	bond dissociation enthalpy (kcal/mol)
H	C#CN1CCNCC1	C#CN1[CH]CNCC1 + [H]	93.7
benzyl	C#CN1CCN(Cc2ccccc2)CC1	C#CN1[CH]CN(Cc2ccccc2)CC1 + [H]	94.4
tert-butyl	C#CN1CCN(C(C)(C)C)CC1	C#CN1[CH]CN(C(C)(C)C)CC1 + [H]	94.6
ethynyl	C#CN1CCN(C#C)CC1	C#CN1[CH]CN(C#C)CC1 + [H]	95.1
methyl	C#CN1CCN(C)CC1	C#CN1[CH]CN(C)CC1 + [H]	94.6

substituent	molecule	product	bond dissociation enthalpy (kcal/mol)
hydroxy	NCc1ncc(O)cn1	NCc1n[c]c(O)cn1 + [H]	105.0
acetoxy	CC(=O)Oc1cnc(CN)nc1	CC(=O)Oc1[c]nc(CN)nc1 + [H]	106.8
vinyl	C=Cc1cnc(CN)nc1	C=Cc1[c]nc(CN)nc1 + [H]	105.1
methylsulfonyl	CS(=O)(=O)c1cnc(CN)nc1	CS(=O)(=O)c1[c]nc(CN)nc1 + [H]	107.5
ethyl	CCc1cnc(CN)nc1	CCc1[c]nc(CN)nc1 + [H]	105.6